Computed bond lengths and angles (gas phase, atoms numbered as in the SMILES, hydrogens last):

CCOCC1CC1

| bond | length (Å) |
| --- | --- |
| C1-C2 | 1.509 |
| C2-O3 | 1.412 |
| O3-C4 | 1.412 |
| C4-C5 | 1.493 |
| C5-C6 | 1.502 |
| C6-C7 | 1.504 |
| C7-C5 | 1.499 |

| angle | value (degrees) |
| --- | --- |
| C1-C2-O3 | 108.3 |
| C2-O3-C4 | 112.0 |
| O3-C4-C5 | 109.1 |
| C4-C5-C6 | 118.6 |
| C4-C5-C7 | 118.6 |
| C6-C5-C7 | 60.2 |
| C5-C6-C7 | 59.8 |
| C6-C7-C5 | 60.0 |

CCOCCCO

| bond | length (Å) |
| --- | --- |
| C1-C2 | 1.508 |
| C2-O3 | 1.415 |
| O3-C4 | 1.418 |
| C4-C5 | 1.513 |
| C5-C6 | 1.521 |
| C6-O7 | 1.415 |

| angle | value (degrees) |
| --- | --- |
| C1-C2-O3 | 108.5 |
| C2-O3-C4 | 112.3 |
| O3-C4-C5 | 109.1 |
| C4-C5-C6 | 112.9 |
| C5-C6-O7 | 112.9 |

CCOC[N+](=O)[O-]

| bond | length (Å) |
| --- | --- |
| C1-C2 | 1.506 |
| C2-O3 | 1.432 |
| O3-C4 | 1.358 |
| C4-N5 | 1.531 |
| N5=O6 | 1.220 |
| N5-O7 | 1.214 |

| angle | value (degrees) |
| --- | --- |
| C1-C2-O3 | 107.6 |
| C2-O3-C4 | 114.0 |
| O3-C4-N5 | 112.9 |
| C4-N5-O6 | 114.6 |
| C4-N5-O7 | 119.0 |
| O6-N5-O7 | 126.4 |